## Computed enthalpies of isomers (gas phase, 298.15 K)

### C6H6BrNO2 (±0.8 kJ/mol)

{"isomer": "N#CC[C@H]1C(=O)OC[C@@H]1Br", "enthalpy_above_the_lowest_of_these_kj_per_mol": 0}
{"isomer": "N#CC[C@H]1C(=O)OC[C@H]1Br", "enthalpy_above_the_lowest_of_these_kj_per_mol": 0}

### C17H28N2O3Si (±1.4 kJ/mol)

{"isomer": "CC(=O)NC[Si](C)(C)[C@H]1C[C@@H]2C[C@H](O)CC[C@@H]2Cc2cnoc21", "enthalpy_above_the_lowest_of_these_kj_per_mol": 21}
{"isomer": "CC(=O)NC[Si](C)(C)[C@H]1C[C@H]2C[C@H](O)CC[C@H]2Cc2cnoc21", "enthalpy_above_the_lowest_of_these_kj_per_mol": 7}
{"isomer": "CC(=O)NC[Si](C)(C)[C@H]1C[C@H]2C[C@H](O)CC[C@@H]2Cc2cnoc21", "enthalpy_above_the_lowest_of_these_kj_per_mol": 5}
{"isomer": "CC(=O)NC[Si](C)(C)[C@H]1C[C@H]2C[C@@H](O)CC[C@@H]2Cc2cnoc21", "enthalpy_above_the_lowest_of_these_kj_per_mol": 0}

### C15H16N2 (±1.1 kJ/mol)

{"isomer": "C=CC/C=C/N[C@H](C=C)c1ccc(C#N)cc1", "enthalpy_above_the_lowest_of_these_kj_per_mol": 4}
{"isomer": "C=CC/C=C\\N[C@H](C=C)c1ccc(C#N)cc1", "enthalpy_above_the_lowest_of_these_kj_per_mol": 0}

### C6H7NO2 (±1.7 kJ/mol)

{"isomer": "C=C/C=C/C=C/[N+](=O)[O-]", "enthalpy_above_the_lowest_of_these_kj_per_mol": 363}
{"isomer": "C#CCCC(=O)ON=C", "enthalpy_above_the_lowest_of_these_kj_per_mol": 292}
{"isomer": "C#CC/C=N\\OC(C)=O", "enthalpy_above_the_lowest_of_these_kj_per_mol": 278}
{"isomer": "C=Cc1cnoc1OC", "enthalpy_above_the_lowest_of_these_kj_per_mol": 209}
{"isomer": "C#C/C=N/COC(C)=O", "enthalpy_above_the_lowest_of_these_kj_per_mol": 175}
{"isomer": "C=C[C@H](N=C=O)[C@H]1CO1", "enthalpy_above_the_lowest_of_these_kj_per_mol": 154}
{"isomer": "Oc1ccc([C@H]2CO2)[nH]1", "enthalpy_above_the_lowest_of_these_kj_per_mol": 121}
{"isomer": "N#CC[C@H](O)/C=C/C=O", "enthalpy_above_the_lowest_of_these_kj_per_mol": 81}
{"isomer": "CC(=O)/C=C/C=N/C=O", "enthalpy_above_the_lowest_of_these_kj_per_mol": 79}
{"isomer": "N#C[C@H]1C[C@H]1CC(=O)O", "enthalpy_above_the_lowest_of_these_kj_per_mol": 11}
{"isomer": "COc1cccnc1O", "enthalpy_above_the_lowest_of_these_kj_per_mol": 9}
{"isomer": "O=C(O)C1C=CNC=C1", "enthalpy_above_the_lowest_of_these_kj_per_mol": 0}

### C10H9F3O3S (±1.1 kJ/mol)

{"isomer": "CS(=O)(=O)c1cccc(/C=C/OC(F)(F)F)c1", "enthalpy_above_the_lowest_of_these_kj_per_mol": 1}
{"isomer": "CS(=O)(=O)c1cccc(/C=C\\OC(F)(F)F)c1", "enthalpy_above_the_lowest_of_these_kj_per_mol": 0}

### C6H8F2N2 (±0.8 kJ/mol)

{"isomer": "CN(/C=C\\C#N)CC(F)F", "enthalpy_above_the_lowest_of_these_kj_per_mol": 3}
{"isomer": "CN(/C=C/C#N)CC(F)F", "enthalpy_above_the_lowest_of_these_kj_per_mol": 0}